Proton affinity by substituent, calculated (isolated molecules, 298.15 K, ±2 kJ/mol)

substituent: molecule, product, proton affinity (kJ/mol)
trifluoromethoxy: NC(Cc1cccs1)OC(F)(F)F, [NH3+]C(Cc1cccs1)OC(F)(F)F, 877.4
mercapto: NC(S)Cc1cccs1, [NH3+]C(S)Cc1cccs1, 913.4
hydroxy: NC(O)Cc1cccs1, [NH3+]C(O)Cc1cccs1, 914.2
H: NCCc1cccs1, [NH3+]CCc1cccs1, 928.1
4-chlorophenyl: NC(Cc1cccs1)c1ccc(Cl)cc1, [NH3+]C(Cc1cccs1)c1ccc(Cl)cc1, 931.0
isopropenyl: C=C(C)C(N)Cc1cccs1, C=C(C)C([NH3+])Cc1cccs1, 939.4
2-furyl: NC(Cc1cccs1)c1ccco1, [NH3+]C(Cc1cccs1)c1ccco1, 941.3